Bond lengths and angles, computed (isolated molecules, atoms numbered as in the SMILES, hydrogens last)

C[Si](C)(C)[C@H](O)[C@@H](O)CCC#N:

bond: length (Å)
- C1-Si2: 1.871
- Si2-C3: 1.863
- Si2-C4: 1.871
- Si2-C5: 1.908
- C5-O6: 1.449
- C5-C7: 1.518
- C7-O8: 1.421
- C7-C9: 1.515
- C9-C10: 1.530
- C10-C11: 1.464
- C11#N12: 1.156
- C1-H13: 1.091
- C1-H14: 1.092
- C1-H15: 1.091
- C3-H16: 1.091
- C3-H17: 1.091
- C3-H18: 1.091
- C4-H19: 1.091
- C4-H20: 1.090
- C4-H21: 1.091
- C5-H22: 1.099
- O6-H23: 0.958
- C7-H24: 1.097
- O8-H25: 0.962
- C9-H26: 1.091
- C9-H27: 1.090
- C10-H28: 1.089
- C10-H29: 1.088

angle: value (degrees)
- C1-Si2-C3: 110.3
- C1-Si2-C4: 108.4
- C1-Si2-C5: 106.0
- C3-Si2-C4: 111.3
- C3-Si2-C5: 109.4
- C4-Si2-C5: 111.4
- Si2-C5-O6: 109.1
- Si2-C5-C7: 116.1
- O6-C5-C7: 103.6
- C5-C7-O8: 110.3
- C5-C7-C9: 113.0
- O8-C7-C9: 106.5
- C7-C9-C10: 111.6
- C9-C10-C11: 111.0

C[Si](C)(C)[C@H](O)[C@H](O)CN:

bond: length (Å)
- C1-Si2: 1.865
- Si2-C3: 1.871
- Si2-C4: 1.867
- Si2-C5: 1.897
- C5-O6: 1.430
- C5-C7: 1.519
- C7-O8: 1.422
- C7-C9: 1.523
- C9-N10: 1.465
- C1-H11: 1.091
- C1-H12: 1.090
- C1-H13: 1.091
- C3-H14: 1.091
- C3-H15: 1.091
- C3-H16: 1.091
- C4-H17: 1.091
- C4-H18: 1.090
- C4-H19: 1.090
- C5-H20: 1.100
- O6-H21: 0.964
- C7-H22: 1.098
- O8-H23: 0.968
- C9-H24: 1.089
- C9-H25: 1.094
- N10-H26: 1.011
- N10-H27: 1.009

angle: value (degrees)
- C1-Si2-C3: 110.2
- C1-Si2-C4: 109.3
- C1-Si2-C5: 106.5
- C3-Si2-C4: 111.0
- C3-Si2-C5: 108.7
- C4-Si2-C5: 111.0
- Si2-C5-O6: 107.1
- Si2-C5-C7: 118.4
- O6-C5-C7: 110.1
- C5-C7-O8: 106.4
- C5-C7-C9: 113.9
- O8-C7-C9: 109.0
- C7-C9-N10: 108.7

C[Si](C)(C)[C@H](O)[C@H](O)Cc1ccc(N)cc1:

bond: length (Å)
- C1-Si2: 1.867
- Si2-C3: 1.872
- Si2-C4: 1.868
- Si2-C5: 1.912
- C5-O6: 1.442
- C5-C7: 1.514
- C7-O8: 1.427
- C7-C9: 1.528
- C9-C10: 1.504
- C10:C11: 1.396
- C11:C12: 1.387
- C12:C13: 1.397
- C13-N14: 1.397
- C13:C15: 1.395
- C15:C16: 1.390
- C16:C10: 1.394
- C1-H17: 1.092
- C1-H18: 1.091
- C1-H19: 1.089
- C3-H20: 1.092
- C3-H21: 1.091
- C3-H22: 1.090
- C4-H23: 1.091
- C4-H24: 1.091
- C4-H25: 1.091
- C5-H26: 1.094
- O6-H27: 0.962
- C7-H28: 1.097
- O8-H29: 0.962
- C9-H30: 1.092
- C9-H31: 1.089
- C11-H32: 1.083
- C12-H33: 1.083
- N14-H34: 1.006
- N14-H35: 1.006
- C15-H36: 1.083
- C16-H37: 1.083

angle: value (degrees)
- C1-Si2-C3: 109.1
- C1-Si2-C4: 109.6
- C1-Si2-C5: 109.4
- C3-Si2-C4: 109.2
- C3-Si2-C5: 114.2
- C4-Si2-C5: 105.3
- Si2-C5-O6: 106.5
- Si2-C5-C7: 118.8
- O6-C5-C7: 109.7
- C5-C7-O8: 106.5
- C5-C7-C9: 113.8
- O8-C7-C9: 111.6
- C7-C9-C10: 111.2
- C9-C10-C11: 121.0

C[Si](C)(C)[C@H](O)[C@@H](O)Cc1ccc(N)cc1:

bond: length (Å)
- C1-Si2: 1.870
- Si2-C3: 1.867
- Si2-C4: 1.866
- Si2-C5: 1.905
- C5-O6: 1.437
- C5-C7: 1.519
- C7-O8: 1.426
- C7-C9: 1.529
- C9-C10: 1.503
- C10:C11: 1.395
- C11:C12: 1.390
- C12:C13: 1.394
- C13-N14: 1.397
- C13:C15: 1.397
- C15:C16: 1.386
- C16:C10: 1.397
- C1-H17: 1.091
- C1-H18: 1.092
- C1-H19: 1.091
- C3-H20: 1.091
- C3-H21: 1.091
- C3-H22: 1.091
- C4-H23: 1.091
- C4-H24: 1.089
- C4-H25: 1.091
- C5-H26: 1.095
- O6-H27: 0.962
- C7-H28: 1.098
- O8-H29: 0.962
- C9-H30: 1.092
- C9-H31: 1.090
- C11-H32: 1.083
- C12-H33: 1.083
- N14-H34: 1.006
- N14-H35: 1.006
- C15-H36: 1.082
- C16-H37: 1.083

angle: value (degrees)
- C1-Si2-C3: 110.4
- C1-Si2-C4: 110.5
- C1-Si2-C5: 109.3
- C3-Si2-C4: 109.6
- C3-Si2-C5: 107.1
- C4-Si2-C5: 109.9
- Si2-C5-O6: 109.8
- Si2-C5-C7: 114.9
- O6-C5-C7: 110.8
- C5-C7-O8: 106.0
- C5-C7-C9: 113.0
- O8-C7-C9: 111.1
- C7-C9-C10: 111.7
- C9-C10-C11: 121.3

C[Si](C)(C)C[C@H](O)[C@@H](O)B(O)O:

bond: length (Å)
- C1-Si2: 1.871
- Si2-C3: 1.866
- Si2-C4: 1.866
- Si2-C5: 1.888
- C5-C6: 1.525
- C6-O7: 1.426
- C6-C8: 1.526
- C8-O9: 1.440
- C8-B10: 1.587
- B10-O11: 1.358
- B10-O12: 1.356
- C1-H13: 1.091
- C1-H14: 1.091
- C1-H15: 1.091
- C3-H16: 1.092
- C3-H17: 1.089
- C3-H18: 1.091
- C4-H19: 1.091
- C4-H20: 1.091
- C4-H21: 1.091
- C5-H22: 1.095
- C5-H23: 1.097
- C6-H24: 1.091
- O7-H25: 0.963
- C8-H26: 1.095
- O9-H27: 0.959
- O11-H28: 0.959
- O12-H29: 0.962

angle: value (degrees)
- C1-Si2-C3: 108.9
- C1-Si2-C4: 110.1
- C1-Si2-C5: 107.5
- C3-Si2-C4: 110.2
- C3-Si2-C5: 110.7
- C4-Si2-C5: 109.3
- Si2-C5-C6: 114.1
- C5-C6-O7: 111.2
- C5-C6-C8: 114.0
- O7-C6-C8: 108.9
- C6-C8-O9: 110.3
- C6-C8-B10: 111.2
- O9-C8-B10: 106.5
- C8-B10-O11: 118.2

C[Si](C)(C)C[C@H](O)[C@@H](O)C#N:

bond: length (Å)
- C1-Si2: 1.864
- Si2-C3: 1.869
- Si2-C4: 1.869
- Si2-C5: 1.889
- C5-C6: 1.514
- C6-O7: 1.426
- C6-C8: 1.538
- C8-O9: 1.402
- C8-C10: 1.482
- C10#N11: 1.157
- C1-H12: 1.089
- C1-H13: 1.091
- C1-H14: 1.091
- C3-H15: 1.091
- C3-H16: 1.091
- C3-H17: 1.091
- C4-H18: 1.091
- C4-H19: 1.091
- C4-H20: 1.091
- C5-H21: 1.093
- C5-H22: 1.094
- C6-H23: 1.094
- O7-H24: 0.962
- C8-H25: 1.089
- O9-H26: 0.965

angle: value (degrees)
- C1-Si2-C3: 109.5
- C1-Si2-C4: 110.5
- C1-Si2-C5: 110.9
- C3-Si2-C4: 109.7
- C3-Si2-C5: 107.2
- C4-Si2-C5: 109.0
- Si2-C5-C6: 114.6
- C5-C6-O7: 108.2
- C5-C6-C8: 112.2
- O7-C6-C8: 107.9
- C6-C8-O9: 111.7
- C6-C8-C10: 108.0
- O9-C8-C10: 111.0
- C8-C10-N11: 174.9